Computed enthalpies of isomers of C5H6F2O4 (gas phase, 298.15 K, ±0.5 kcal/mol)

| isomer | enthalpy above the lowest of these (kcal/mol) |
| --- | --- |
| O=C(O)C(CC(F)F)C(=O)O | 0.0 |
| O=C(O)COC(=O)CC(F)F | 9.3 |
| O=C(O)CC(=O)[C@@H](O)C(F)F | 18.3 |
| O=C(CO)OC(=O)CC(F)F | 23.1 |
| O=CCOC(=O)OCC(F)F | 33.4 |
| CC(=O)OOC(=O)CC(F)F | 68.6 |